# Geometry, computed (gas phase, Å, at the energy minimum)

17
C7H7NOS
C 0.620 -0.558 0.482
H 3.381 -1.914 1.373
C 0.585 0.914 -1.457
O -2.144 0.042 0.651
H 0.094 1.582 -2.147
H -1.782 2.556 -1.112
H -2.198 1.227 -2.191
H -3.281 1.639 -0.846
S -0.138 -1.416 1.777
C 1.372 -2.098 2.186
N 1.909 -0.774 0.376
C 2.338 -1.643 1.336
C -1.539 0.604 -0.242
H 1.635 0.706 -1.594
H 1.478 -2.782 3.010
C -0.086 0.344 -0.443
C -2.245 1.571 -1.159
SMILES: C=C(C(C)=O)c1nccs1

20
C7H6BrN3O3
C 0.649 -1.071 0.858
Br -2.823 1.244 1.906
H -1.119 -0.206 -3.640
O -0.044 -1.955 0.409
O -0.162 -0.338 -3.546
C 1.980 -1.321 1.503
H 0.243 2.365 1.366
H 1.982 -0.978 2.537
C -0.994 0.255 -1.432
C 0.168 0.348 0.770
H 1.480 1.227 2.146
H 2.755 -0.780 0.962
N -0.945 0.526 -0.098
C 0.164 -0.118 -2.274
C 0.659 1.373 1.462
N -3.015 0.776 -0.853
N -2.204 0.412 -1.900
O 1.286 -0.201 -1.853
C -2.244 0.826 0.202
H 2.183 -2.386 1.475
SMILES: C=C(C(C)=O)n1c(Br)nnc1C(=O)O

38
C11H17BrN7OP
Br -3.334 -2.061 -2.406
H 1.650 -2.402 -3.854
C 1.276 -0.952 -2.275
H 2.697 -0.983 -3.884
H 2.712 -0.481 -0.712
H 0.872 3.154 4.741
H 2.969 -2.244 -2.687
H 1.391 -3.710 -1.949
H -0.851 3.447 2.054
H -0.857 2.780 4.534
H 1.456 0.764 -0.927
N -2.295 -0.865 1.689
C 0.457 -1.889 -1.414
N -1.997 1.604 -1.989
P 0.573 1.636 2.905
N -1.129 1.000 -1.244
H 0.572 -0.370 -2.879
N -1.440 -0.308 -1.270
N -2.010 0.659 3.340
N -2.885 0.726 -2.518
C -1.092 -0.370 1.618
H -0.005 -3.833 -0.751
C -0.645 -1.323 -0.540
C 2.091 0.043 -1.440
O -2.874 -0.238 2.774
H 0.640 -0.170 0.614
C 0.150 2.367 4.528
H -1.356 -2.111 -0.303
H 0.884 3.778 1.826
C -0.907 0.608 2.646
C 0.624 -3.213 -1.375
H 0.049 2.647 0.753
N -0.157 -0.781 0.692
C 2.198 -1.697 -3.231
H 0.230 1.607 5.303
C -2.517 -0.446 -2.055
C 0.109 3.013 1.778
H 2.750 0.616 -2.093
SMILES: C=C(C(C)C)[C@@H](Nc1nonc1P(C)C)n1nnnc1Br

47
C15H23FN4O2S2
H 1.253 -3.180 -1.436
H 1.250 -4.633 -0.435
H 1.980 1.291 1.343
H 2.368 3.393 2.474
N -3.284 1.312 -1.073
C -3.968 2.083 -1.918
H 1.348 -4.451 2.091
H -1.455 2.291 0.611
H 0.746 3.334 0.954
C 0.900 0.195 -2.408
C 1.188 0.838 1.938
C 1.683 -3.418 1.995
H 2.774 -3.409 1.996
C 0.047 1.854 2.144
N 0.417 3.244 1.912
H -0.321 1.804 3.165
F -0.236 -0.993 2.108
N 1.446 3.623 2.830
H 1.489 -0.613 -1.993
H 1.524 0.811 -3.054
H 3.440 -1.679 -0.247
H 0.052 -0.195 -2.963
H 1.400 4.626 2.940
H 1.334 -2.864 2.865
N -2.425 0.072 -2.927
O -2.630 -1.098 0.518
H -4.563 2.871 -1.477
C -2.552 0.362 -1.641
C 1.152 -2.807 0.696
S 0.352 1.343 -1.123
C -0.429 0.393 0.215
C 2.743 -0.958 0.156
C -3.133 0.848 -3.753
C 1.552 -1.344 0.620
H 2.713 -3.668 -0.555
C 0.578 -0.329 1.176
C -3.929 1.884 -3.291
C -1.060 1.438 1.157
O -0.998 -1.721 -1.248
H -3.051 0.625 -4.809
H 1.623 0.469 2.864
H -4.493 2.508 -3.968
H 3.051 0.077 0.137
H 0.066 -2.858 0.721
S -1.680 -0.724 -0.480
H -1.887 0.965 1.680
C 1.624 -3.612 -0.508
SMILES: C=C(C(C)C)[C@@]1(F)C[C@@H](NN)C[C@]1(SC)S(=O)(=O)c1ncccn1

47
C15H23FN4O2S2
N 2.624 1.485 -0.665
H 0.489 2.674 1.663
H 1.670 3.251 -0.234
H -3.706 -1.140 -0.068
C -1.690 -1.767 -2.820
C 0.274 1.913 -1.213
H -0.441 2.732 -1.169
H 1.555 1.291 1.768
N 2.309 -0.989 1.428
O 0.035 -0.228 3.195
H 4.157 2.488 0.081
H -3.644 -2.601 -1.060
C -1.699 0.251 -1.352
C 0.827 1.788 1.131
C 3.243 -2.932 0.426
C -1.772 2.196 2.972
H -1.399 -1.756 -0.708
H 2.426 0.502 -0.772
F 0.517 -0.402 -0.962
O -1.455 -1.460 1.634
H 4.324 -1.165 1.055
N 0.887 -2.791 0.768
S -1.986 1.632 1.270
H 4.102 -3.478 0.067
H -1.756 1.363 3.665
C -0.396 0.647 -0.700
C 1.139 -1.598 1.278
H -4.167 -1.082 -1.778
C 1.416 2.191 -0.240
S -0.295 -0.664 1.868
C 3.369 -1.666 0.978
H 0.607 1.783 -2.241
H 1.784 -4.448 -0.060
N 3.724 1.587 0.231
C 1.964 -3.464 0.352
C -0.386 0.865 0.855
H -0.878 2.801 3.098
H -2.313 -1.283 -3.573
C -2.023 -1.232 -1.426
H -3.441 0.889 -2.338
H -2.646 2.819 3.154
H -1.870 -2.841 -2.865
H -2.273 2.229 -1.872
C -2.502 1.175 -1.885
C -3.475 -1.524 -1.060
H -0.646 -1.583 -3.073
H 3.416 1.544 1.200
SMILES: C=C(C(C)C)[C@@]1(F)C[C@H](NN)C[C@]1(SC)S(=O)(=O)c1ncccn1

47
C15H24F3NO3S
H -1.228 1.365 -1.075
O 2.671 -2.661 -0.579
H 1.292 4.013 2.016
H 0.668 -1.765 1.147
H 2.857 -0.592 0.864
C -3.038 -3.203 0.529
C 1.051 2.633 -1.911
C 2.138 1.046 -0.300
O 1.248 -1.493 -2.247
N 0.361 -3.425 -0.883
H -2.448 -3.893 -0.072
H -1.404 -2.273 1.522
H 0.047 2.081 1.325
H -1.775 -0.771 -2.362
H -3.008 -1.982 -1.733
C -3.119 -1.011 1.722
H 1.841 4.351 0.382
C -0.293 0.809 -0.990
H -0.731 0.148 0.993
H 1.608 0.339 1.672
C -2.173 -1.328 -1.527
H -0.081 0.372 -1.962
H -3.991 -0.710 1.141
H 0.883 -4.289 -0.937
C 2.813 2.684 1.308
C 0.837 1.800 -0.643
C 0.433 2.716 0.525
H 2.654 2.029 2.172
C 0.817 -1.069 0.321
C -1.664 -1.221 -0.296
H -3.941 -2.946 -0.025
S 1.399 -2.151 -0.986
H -2.587 -0.109 2.021
H -3.467 -1.509 2.627
C 1.911 -0.077 0.711
F 1.423 1.873 -2.947
F 1.973 3.589 -1.788
H 3.689 3.293 1.517
C 1.589 3.551 1.073
H -0.381 -3.360 -1.568
O 3.157 1.921 0.161
H 2.540 0.612 -1.215
H -3.350 -3.722 1.435
C -0.494 -0.312 0.027
H -0.394 3.353 0.211
F -0.091 3.249 -2.271
C -2.243 -1.957 0.894
SMILES: C=C(C(C)C)[C@@H]1C[C@@]2(C(F)(F)F)CCCO[C@H]2C[C@@H]1S(N)(=O)=O